Relaxed molecules, computed positions (Å). Atoms in the order of the SMILES, hydrogens last

**Nc1ccc([C@H]2C[C@@H]2[N+](=O)[O-])cc1**

atom	x (Å)	y (Å)	z (Å)
N1	-3.822	0.840	1.360
C2	-2.547	0.428	0.974
C3	-2.382	-0.580	0.022
C4	-1.112	-0.939	-0.408
C5	0.024	-0.310	0.095
C6	1.384	-0.731	-0.342
C7	1.726	-0.844	-1.794
C8	2.281	0.291	-0.985
N9	3.701	0.245	-0.643
O10	4.277	1.318	-0.540
O11	4.217	-0.850	-0.474
C12	-0.147	0.697	1.045
C13	-1.411	1.066	1.478
H14	-4.537	0.138	1.257
H15	-3.864	1.278	2.264
H16	-3.252	-1.077	-0.385
H17	-1.003	-1.723	-1.145
H18	1.918	-1.423	0.299
H19	2.430	-1.610	-2.078
H20	0.974	-0.575	-2.518
H21	1.946	1.303	-1.132
H22	0.722	1.203	1.447
H23	-1.523	1.858	2.207

Double bond: N9=O10
Aromatic bonds: C2:C3, C2:C13, C3:C4, C4:C5, C5:C12, C12:C13

**NC/C=C\C=C/CF**

atom	x (Å)	y (Å)	z (Å)
N1	1.218	3.097	-0.313
C2	1.511	1.788	0.278
C3	1.230	0.634	-0.637
C4	0.314	-0.335	-0.471
C5	-0.587	-0.461	0.663
C6	-1.466	-1.456	0.869
C7	-1.672	-2.645	-0.001
F8	-3.025	-2.755	-0.319
H9	0.262	3.114	-0.645
H10	1.803	3.250	-1.126
H11	2.566	1.784	0.555
H12	0.948	1.705	1.205
H13	1.820	0.615	-1.548
H14	0.234	-1.080	-1.252
H15	-0.550	0.320	1.410
H16	-2.091	-1.424	1.752
H17	-1.121	-2.588	-0.936
H18	-1.396	-3.563	0.518

Double bonds: C3=C4, C5=C6